Calculated positions (Å) and forces (eV/Å, ±0.009), distorted molecules. Atoms in the order of the SMILES, hydrogens last

**CC(=O)NC/C=C/C(F)(F)F**

Energy above the relaxed shape: 0.35 eV

{"atoms": ["C", "C", "O", "N", "C", "C", "C", "C", "F", "F", "F", "H", "H", "H", "H", "H", "H", "H", "H"],
 "positions": [[-2.76, 0.74, 1.19], [-1.46, 1.17, 0.55], [-1.42, 1.94, -0.43], [-0.33, 0.72, 1.13], [1.02, 1.05, 0.61], [1.6, 0.09, -0.38], [0.95, -1.05, -0.8], [1.61, -1.96, -1.75], [2.82, -1.64, -2.09], [0.89, -2.06, -2.87], [1.66, -3.23, -1.23], [-2.61, -0.03, 1.91], [-3.43, 0.39, 0.38], [-3.21, 1.58, 1.67], [-0.38, 0.03, 1.87], [0.87, 2.0, 0.1], [1.65, 1.26, 1.42], [2.59, 0.27, -0.7], [-0.03, -1.27, -0.5]],
 "forces": [[0.25, -0.23, -1.12], [0.03, 1.78, -2.01], [-0.27, -1.45, 1.79], [1.35, -0.69, 0.23], [-2.19, 0.41, -1.16], [-2.37, -2.84, 0.24], [2.59, 3.19, 0.71], [-1.21, -1.76, 0.13], [1.19, 0.46, -0.13], [-0.16, -0.02, -0.28], [0.04, 0.7, -0.2], [0.01, -0.58, 0.46], [0.21, 0.16, 0.39], [-0.32, 0.59, 0.22], [-0.13, 0.21, -0.19], [0.02, 0.2, -0.13], [1.08, -0.05, 1.19], [0.99, 0.29, -0.41], [-1.12, -0.38, 0.3]]}

**O=[N+]([O-])c1ccc([C@@H]2CC[C@@H](F)CC2)cc1**

Energy above the relaxed shape: 2.49 eV

{"atoms": ["O", "N", "O", "C", "C", "C", "C", "C", "C", "C", "C", "F", "C", "C", "C", "C", "H", "H", "H", "H", "H", "H", "H", "H", "H", "H", "H", "H", "H", "H"],
 "positions": [[3.2, -1.48, 4.59], [3.34, -0.63, 3.72], [4.21, 0.23, 3.76], [2.32, -0.49, 2.72], [1.19, -1.43, 2.6], [0.31, -1.39, 1.66], [0.35, -0.3, 0.74], [-0.74, -0.25, -0.46], [-0.12, -0.49, -1.77], [-1.12, -0.36, -2.84], [-1.94, 0.93, -2.75], [-2.9, 0.91, -3.75], [-2.56, 1.09, -1.42], [-1.46, 1.07, -0.31], [1.47, 0.55, 0.72], [2.34, 0.49, 1.7], [1.2, -2.21, 3.47], [-0.53, -1.93, 1.68], [-1.43, -1.05, -0.24], [0.66, 0.37, -1.94], [0.42, -1.47, -1.76], [-0.77, -0.54, -3.78], [-1.97, -1.33, -2.67], [-1.21, 1.74, -3.01], [-3.09, 2.02, -1.4], [-3.34, 0.28, -1.25], [-1.97, 1.19, 0.69], [-0.74, 1.86, -0.48], [1.51, 1.27, -0.02], [3.29, 1.15, 1.82]],
 "forces": [[-0.03, -0.43, -0.42], [-0.77, 0.66, 1.08], [0.64, 0.22, -0.41], [-3.47, -1.35, -2.81], [5.92, -1.05, 6.78], [-0.56, 4.41, -3.56], [-0.57, -1.62, -2.21], [1.35, 0.31, 4.58], [2.61, 1.22, -0.79], [-4.61, -2.77, 2.24], [1.56, -0.73, -1.23], [-0.03, 0.12, 0.11], [-0.72, -0.1, 1.28], [-1.69, -0.43, -0.57], [-3.89, -1.02, -1.21], [6.42, 0.61, 4.61], [-0.27, 1.22, -1.74], [-2.92, -2.5, -0.05], [-0.25, -0.33, 0.01], [-0.84, -1.56, 0.26], [-0.29, 0.83, -0.27], [1.14, -0.22, -2.68], [2.13, 2.65, -0.49], [-0.7, -0.07, 0.31], [-0.34, 0.57, 0.06], [1.08, 0.71, -0.19], [0.85, -0.15, -1.01], [-0.08, 0.37, 0.14], [0.33, 1.26, -1.15], [-1.96, -0.86, -0.68]]}